# Proton affinities, computed (gas phase, 298.15 K, machine-learned potential, ±2 kJ/mol)

## CN(C)C1CCCCC(Oc2cccnc2)C1

ion formed: atom, proton affinity (kJ/mol)
C[NH+](C)C1CCCCC(Oc2cccnc2)C1: N, 987.5
CN(C)C1CCCCC(Oc2ccc[nH+]c2)C1: N, 962.5

## CN(C)C1CCCCS1

C[NH+](C)C1CCCCS1: N, 955.3

## CN(C)C1CCCNC1

CN(C)C1CCC[NH2+]C1: N, 983.9
C[NH+](C)C1CCCNC1: N, 974.4

## CN(C)C1CCCS1

C[NH+](C)C1CCCS1: N, 958.6

## CN(C)C1CCCSC1

C[NH+](C)C1CCCSC1: N, 962.2
CN(C)C1CCC[SH+]C1: S, 873.2